## Isomers, calculated (gas phase, 298.15 K, machine-learned potential, ±1.2 kJ/mol)

### C14H22N4O

isomer: enthalpy above the lowest of these (kJ/mol)
CC(C)(C)[C@@H]1COCc2c1nnc1c2[C@H](N)CCN1: 0.0
CC(C)(C)[C@@H]1COCc2c1nnc1c2[C@@H](N)CCN1: 0.0

### C13H29N3Si

CCC[Si](C)(C)NC[C@@H]1C[C@H]2CCNC[C@H]2N1: 3.5
CCC[Si](C)(C)NC[C@@H]1C[C@@H]2CCNC[C@@H]2N1: 0.0
CCC[Si](C)(C)NC[C@@H]1C[C@@H]2CCNC[C@H]2N1: 9.3
CCC[Si](C)(C)NC[C@@H]1C[C@H]2CCNC[C@@H]2N1: 6.4